Computed enthalpies of homolysis (isolated molecules, 298.15 K, ±0.7 kcal/mol):

CC(c1ccccc1)c1ccccc1C=CN1CCCNC1

| bond | radicals formed | enthalpy of homolysis (kcal/mol) |
| --- | --- | --- |
| C-C | methyl radical ([CH3]) + [CH](c1ccccc1)c1ccccc1C=CN1CCCNC1 | 73.8 |
| C-H | C[C](c1ccccc1)c1ccccc1C=CN1CCCNC1 + hydrogen atom ([H]) | 83.6 |
| C-C | C[CH]c1ccccc1 + [c]1ccccc1C=CN1CCCNC1 | 91.4 |
| C-C | C[CH]c1ccccc1C=CN1CCCNC1 + phenyl radical ([c]1ccccc1) | 92.2 |
| C-H | CC(c1ccccc1)c1ccccc1C=CN1[CH]NCCC1 + hydrogen atom ([H]) | 93.1 |
| C-H | CC(c1ccccc1)c1ccccc1C=CN1[CH]CCNC1 + hydrogen atom ([H]) | 93.7 |
| C-H | CC(c1ccccc1)c1ccccc1C=CN1CC[CH]NC1 + hydrogen atom ([H]) | 96.2 |
| N-H | CC(c1ccccc1)c1ccccc1C=CN1CCC[N]C1 + hydrogen atom ([H]) | 98.3 |
| C-H | CC(c1ccccc1)c1ccccc1C=CN1C[CH]CNC1 + hydrogen atom ([H]) | 101.5 |
| C-H | [CH2]C(c1ccccc1)c1ccccc1C=CN1CCCNC1 + hydrogen atom ([H]) | 102.0 |
| C-N | [CH]=Cc1ccccc1C(C)c1ccccc1 + C1C[N]CNC1 | 102.1 |
| C-H | CC(c1ccccc1)c1ccccc1[C]=CN1CCCNC1 + hydrogen atom ([H]) | 103.0 |
| C-H | CC(c1ccccc1)c1ccccc1C=[C]N1CCCNC1 + hydrogen atom ([H]) | 107.0 |
| C-H | CC(c1ccccc1)c1[c]cccc1C=CN1CCCNC1 + hydrogen atom ([H]) | 111.1 |
| C-H | CC(c1ccccc1)c1ccc[c]c1C=CN1CCCNC1 + hydrogen atom ([H]) | 112.0 |
| C-H | CC(c1c[c]ccc1)c1ccccc1C=CN1CCCNC1 + hydrogen atom ([H]) | 112.2 |
| C-H | CC(c1ccccc1)c1cc[c]cc1C=CN1CCCNC1 + hydrogen atom ([H]) | 112.5 |
| C-H | CC(c1ccccc1)c1c[c]ccc1C=CN1CCCNC1 + hydrogen atom ([H]) | 112.7 |
| C-H | CC(c1cc[c]cc1)c1ccccc1C=CN1CCCNC1 + hydrogen atom ([H]) | 112.8 |
| C-H | CC(c1[c]cccc1)c1ccccc1C=CN1CCCNC1 + hydrogen atom ([H]) | 113.1 |
| C-C | CC(c1[c]cccc1)c1ccccc1 + [CH]=CN1CCCNC1 | 119.3 |

CC(c1ccccc1)c1ccnc(COc2cnccn2)c1

| bond | radicals formed | enthalpy of homolysis (kcal/mol) |
| --- | --- | --- |
| C-O | [CH2]c1cc(C(C)c2ccccc2)ccn1 + [O]c1cnccn1 | 65.1 |
| C-C | methyl radical ([CH3]) + [CH](c1ccccc1)c1ccnc(COc2cnccn2)c1 | 74.9 |
| C-H | C[C](c1ccccc1)c1ccnc(COc2cnccn2)c1 + hydrogen atom ([H]) | 82.8 |
| C-H | CC(c1ccccc1)c1ccnc([CH]Oc2cnccn2)c1 + hydrogen atom ([H]) | 88.1 |
| C-C | C[CH]c1ccccc1 + [c]1ccnc(COc2cnccn2)c1 | 91.1 |
| C-C | C[CH]c1ccnc(COc2cnccn2)c1 + phenyl radical ([c]1ccccc1) | 91.1 |
| C-C | CC(c1c[c]ncc1)c1ccccc1 + [CH2]Oc1cnccn1 | 99.2 |
| C-H | [CH2]C(c1ccccc1)c1ccnc(COc2cnccn2)c1 + hydrogen atom ([H]) | 101.7 |
| C-O | CC(c1ccccc1)c1ccnc(C[O])c1 + [c]1cnccn1 | 104.6 |
| C-H | CC(c1ccccc1)c1c[c]nc(COc2cnccn2)c1 + hydrogen atom ([H]) | 107.2 |
| C-H | CC(c1ccccc1)c1ccnc(COc2[c]nccn2)c1 + hydrogen atom ([H]) | 107.4 |
| C-H | CC(c1ccccc1)c1ccnc(COc2cnc[c]n2)c1 + hydrogen atom ([H]) | 108.4 |
| C-H | CC(c1ccccc1)c1ccnc(COc2cn[c]cn2)c1 + hydrogen atom ([H]) | 109.6 |
| C-H | CC(c1c[c]ccc1)c1ccnc(COc2cnccn2)c1 + hydrogen atom ([H]) | 112.5 |
| C-H | CC(c1[c]cccc1)c1ccnc(COc2cnccn2)c1 + hydrogen atom ([H]) | 112.6 |
| C-H | CC(c1[c]c(COc2cnccn2)ncc1)c1ccccc1 + hydrogen atom ([H]) | 112.6 |
| C-H | CC(c1cc[c]cc1)c1ccnc(COc2cnccn2)c1 + hydrogen atom ([H]) | 112.9 |
| C-H | CC(c1[c]cnc(COc2cnccn2)c1)c1ccccc1 + hydrogen atom ([H]) | 113.2 |

CC(c1ccccc1)c1cn[nH]n1

| bond | radicals formed | enthalpy of homolysis (kcal/mol) |
| --- | --- | --- |
| C-C | methyl radical ([CH3]) + [CH](c1ccccc1)c1cn[nH]n1 | 71.0 |
| C-H | C[C](c1ccccc1)c1cn[nH]n1 + hydrogen atom ([H]) | 82.5 |
| C-C | C[CH]c1cn[nH]n1 + phenyl radical ([c]1ccccc1) | 91.3 |
| C-C | C[CH]c1ccccc1 + [c]1cn[nH]n1 | 97.9 |
| C-H | [CH2]C(c1ccccc1)c1cn[nH]n1 + hydrogen atom ([H]) | 102.6 |
| N-H | CC(C1=N[N]N=C1)c1ccccc1 + hydrogen atom ([H]) | 107.4 |
| C-H | CC(c1c[c]ccc1)c1cn[nH]n1 + hydrogen atom ([H]) | 112.5 |
| C-H | CC(c1[c]cccc1)c1cn[nH]n1 + hydrogen atom ([H]) | 112.5 |
| C-H | CC(c1cc[c]cc1)c1cn[nH]n1 + hydrogen atom ([H]) | 112.9 |
| C-H | CC(c1ccccc1)c1[c]n[nH]n1 + hydrogen atom ([H]) | 119.8 |

CC(c1ccccc1)c1cncnc1

| bond | radicals formed | enthalpy of homolysis (kcal/mol) |
| --- | --- | --- |
| C-C | methyl radical ([CH3]) + [CH](c1ccccc1)c1cncnc1 | 71.8 |
| C-H | C[C](c1ccccc1)c1cncnc1 + hydrogen atom ([H]) | 83.0 |
| C-C | C[CH]c1cncnc1 + phenyl radical ([c]1ccccc1) | 89.4 |
| C-C | C[CH]c1ccccc1 + [c]1cncnc1 | 90.7 |
| C-H | [CH2]C(c1ccccc1)c1cncnc1 + hydrogen atom ([H]) | 101.9 |
| C-H | CC(c1[c]ncnc1)c1ccccc1 + hydrogen atom ([H]) | 105.7 |
| C-H | CC(c1ccccc1)c1cn[c]nc1 + hydrogen atom ([H]) | 109.1 |
| C-H | CC(c1[c]cccc1)c1cncnc1 + hydrogen atom ([H]) | 111.9 |
| C-H | CC(c1c[c]ccc1)c1cncnc1 + hydrogen atom ([H]) | 112.7 |
| C-H | CC(c1cc[c]cc1)c1cncnc1 + hydrogen atom ([H]) | 113.1 |